Isomers (computed, isolated molecules, 298.15 K, from a machine-learned potential, ±0.011 eV)

C7H10

isomer: ΔH relative to the lowest isomer listed (eV)
C1=C[C@@H]2CC[C@H]1C2: 0.000
C=CC1=CCCC1: 0.052
C=C[C@H]1C=CCC1: 0.299
C=CC[C@H]1C=CC1: 1.361
C1=C(C2CC2)CC1: 1.515

C8H19N2O3PS

CN[C@H]1NCC[C@](P(C)C)(S(C)(=O)=O)O1: 0.000
CN[C@H]1NCC[C@@](P(C)C)(S(C)(=O)=O)O1: 0.003

C8H10N2O

CO[N@]1C[C@H]1c1ccncc1: 0.000
CO[N@]1C[C@@H]1c1ccncc1: 0.084